Tautomers (calculated, isolated molecules, 298.15 K, machine-learned potential, ±3 kJ/mol)

tautomer A,tautomer B,ΔH (A to B) (kJ/mol),ΔG (A to B) (kJ/mol),B at equilibrium (%)
COc1cc(COCN)cc(C(=NO)C(C)=O)c1,C=C(O)C(=NO)c1cc(COCN)cc(OC)c1,34,35,<1
COc1cc(COCN)cc(C(=NO)C(C)=O)c1,COc1cc(COCN)cc(C(N=O)=C(C)O)c1,71,72,<1
COc1cc(COCN)cc(C(=NO)C(C)=O)c1,C=C(O)C(N=O)c1cc(COCN)cc(OC)c1,124,124,<1
COc1cc(COCN)cc(C(=NO)C(C)=O)c1,COc1cc(COCN)cc(C(N=O)C(C)=O)c1,79,75,<1